# Proton affinities, calculated (gas phase, 298.15 K, machine-learned potential, ±2 kJ/mol)

## Nc1cc(C=O)ccn1

ion formed: atom, proton affinity (kJ/mol)
- Nc1cc(C=O)cc[nH+]1: N, 923.6
- [NH3+]c1cc(C=O)ccn1: N, 853.0
- Nc1cc(C=[OH+])ccn1: O, 811.0

## Nc1cc(F)ccn1

- Nc1cc(F)cc[nH+]1: N, 931.3
- [NH3+]c1cc(F)ccn1: N, 851.2

## Nc1cc(S)ccn1

- Nc1cc(S)cc[nH+]1: N, 953.6
- [NH3+]c1cc(S)ccn1: N, 870.2

## Nc1ccnc(C=O)c1

- Nc1cc[nH+]c(C=O)c1: N, 961.2
- Nc1ccnc(C=[OH+])c1: O, 864.9
- [NH3+]c1ccnc(C=O)c1: N, 819.7

## Nc1ccnc(CO)c1

- Nc1cc[nH+]c(CO)c1: N, 994.6
- [NH3+]c1ccnc(CO)c1: N, 846.6

## Nc1ccnc(N)c1

- Nc1cc[nH+]c(N)c1: N, 990.2
- Nc1ccnc([NH3+])c1: N, 895.2
- Nc1cc([NH3+])ccn1: N, 860.7